**Calculated isomers (isolated molecules, 298.15 K)**

C11H24N2O (±3 kJ/mol)

isomer: relative enthalpy (kJ/mol)
CN[C@@H]1C[C@@H](C)CCOCN1C(C)C: 0
CN[C@@H]1CCCC[C@@]1(NO)C(C)(C)C: 63

C13H15F3N2O4 (±1.3 kJ/mol)

COc1cc(C)c(OC(=O)[C@@H]2CCN[C@@H]2OC(F)(F)F)cn1: 0
COc1cc(C)c(OC(=O)[C@@H]2CCN[C@H]2OC(F)(F)F)cn1: 11

C5H6OS (±1.4 kJ/mol)

COc1ccsc1: 52
Cc1cscc1O: 0
OCc1ccsc1: 19
Cc1ccc(S)o1: 34
C#C[C@@H]1OCCS1: 211

C9H17NO6S (±1.1 kJ/mol)

CN[C@@H]1[C@@H](C(=O)OC)[C@@H](O)OC[C@H]1S(C)(=O)=O: 3
CN[C@@H]1[C@@H](C(=O)OC)[C@@H](O)OC[C@@H]1S(C)(=O)=O: 3
CN[C@@H]1[C@@H](C(=O)OC)[C@H](O)OC[C@H]1S(C)(=O)=O: 0
CN[C@@H]1[C@@H](C(=O)OC)[C@H](O)OC[C@@H]1S(C)(=O)=O: 3

C10H17NO (±0.9 kJ/mol)

C=CO[C@@H](/C=C/N(C)C)C1CC1: 0
C=CO[C@@H](/C=C\N(C)C)C1CC1: 17

C6H14OS (±1.5 kJ/mol)

CS[C@@H](O)CC(C)C: 0
CC(C)(C)COCS: 27

C16H30N2O (±3 kJ/mol)

CC[C@@H]1C[C@@H]2CCCN[C@]2([C@H](O)C2CCCCC2)N1: 0
C1CC[C@@H](C[C@@H]2CCC[C@H]3CNCC[C@@H]3O2)CNC1: 69

C9H14O3 (±0.9 kJ/mol)

C=C(CO)CO/C=C/CC(C)=O: 1
C=C(CO)CO/C=C\CC(C)=O: 0